# Electron affinities of radicals (computed, gas phase, 298.15 K, from a machine-learned potential, ±0.5 kcal/mol)

radical: anion | electron affinity (kcal/mol)
[C]#CCCC(=O)C(=O)CCC: [C-]#CCCC(=O)C(=O)CCC | 78.2
C#CC[CH]C(=O)C(=O)CCC: C#CC[CH-]C(=O)C(=O)CCC | 56.1
C#CCCC(=O)C(=O)[CH]CC: C#CCCC(=O)C(=O)[CH-]CC | 53.9